**Proton affinity by substituent (calculated, isolated molecules, 298.15 K, machine-learned potential, ±3 kJ/mol)**

{"substituent": "fluoro", "molecule": "O=C(Cc1ccccc1)Nc1cccc(F)c1", "product": "[OH+]=C(Cc1ccccc1)Nc1cccc(F)c1", "proton_affinity_kj_per_mol": 894}
{"substituent": "ethynyl", "molecule": "C#Cc1cccc(NC(=O)Cc2ccccc2)c1", "product": "C#Cc1cccc(NC(=[OH+])Cc2ccccc2)c1", "proton_affinity_kj_per_mol": 901}
{"substituent": "methylthio", "molecule": "CSc1cccc(NC(=O)Cc2ccccc2)c1", "product": "CSc1cccc(NC(=[OH+])Cc2ccccc2)c1", "proton_affinity_kj_per_mol": 906}
{"substituent": "H", "molecule": "O=C(Cc1ccccc1)Nc1ccccc1", "product": "[OH+]=C(Cc1ccccc1)Nc1ccccc1", "proton_affinity_kj_per_mol": 907}
{"substituent": "aminomethyl", "molecule": "NCc1cccc(NC(=O)Cc2ccccc2)c1", "product": "NCc1cccc(NC(=[OH+])Cc2ccccc2)c1", "proton_affinity_kj_per_mol": 920}